# Electron affinities of radicals (calculated, isolated molecules, 298.15 K, from a machine-learned potential, ±0.02 eV)

radical: anion | electron affinity (eV)
CN(C)CC([NH])CC(F)(F)F: CN(C)CC([NH-])CC(F)(F)F | 1.244
CN(C)CC(N)[CH]C(N)=O: CN(C)CC(N)[CH-]C(N)=O | 1.675
CN(C)CC(N)CC([NH])=O: CN(C)CC(N)CC([NH-])=O | 3.003
CN(C)CC([NH])CC=O: CN(C)CC([NH-])CC=O | 1.327
CN(C)CC(N)[CH]C=O: CN(C)CC(N)[CH-]C=O | 1.931
CN(C)CC([NH])CCN: CN(C)CC([NH-])CCN | 1.211
CN(C)CC(N)CC[NH]: CN(C)CC(N)CC[NH-] | 1.013